Calculated bond strengths (gas phase, 298.15 K, from a machine-learned potential, ±2 kJ/mol)

**CC(=O)CCC(=S)OCc1ccc(F)cc1**

bond: radicals formed | bond dissociation enthalpy (kJ/mol)
C-C: methyl radical ([CH3]) + O=[C]CCC(=S)OCc1ccc(F)cc1 | 359
C-C: acetyl radical (C[C]=O) + [CH2]CC(=S)OCc1ccc(F)cc1 | 359
C-C: [CH2]C(C)=O + [CH2]C(=S)OCc1ccc(F)cc1 | 315
C-C: [CH2]CC(C)=O + Fc1ccc(CO[C]=S)cc1 | 380
C-O: CC(=O)CC[C]=S + [O]Cc1ccc(F)cc1 | 402
C-O: CC(=O)CCC([O])=S + [CH2]c1ccc(F)cc1 | 217
C-C: [CH2]OC(=S)CCC(C)=O + Fc1cc[c]cc1 | 429
C-F: CC(=O)CCC(=S)OCc1cc[c]cc1 + fluorine atom ([F]) | 530
C-H: [CH2]C(=O)CCC(=S)OCc1ccc(F)cc1 + hydrogen atom ([H]) | 404
C-H: CC(=O)[CH]CC(=S)OCc1ccc(F)cc1 + hydrogen atom ([H]) | 393
C-H: CC(=O)C[CH]C(=S)OCc1ccc(F)cc1 + hydrogen atom ([H]) | 370
C-H: CC(=O)CCC(=S)O[CH]c1ccc(F)cc1 + hydrogen atom ([H]) | 362
C-H: CC(=O)CCC(=S)OCc1[c]cc(F)cc1 + hydrogen atom ([H]) | 473
C-H: CC(=O)CCC(=S)OCc1c[c]c(F)cc1 + hydrogen atom ([H]) | 482

**CC#CNC(C)=O**

C-C: methyl radical ([CH3]) + [C]#CNC(C)=O | 477
C-N: [C]#CC + CC([NH])=O | 524
C-N: CC#C[NH] + acetyl radical (C[C]=O) | 327
C-C: CC#CN[C]=O + methyl radical ([CH3]) | 382
C-H: [CH2]C#CNC(C)=O + hydrogen atom ([H]) | 375
N-H: CC#C[N]C(C)=O + hydrogen atom ([H]) | 391
C-H: [CH2]C(=O)NC#CC + hydrogen atom ([H]) | 412

**[SiH3]C1COCO1**

C-Si: [SiH3] + [CH]1COCO1 | 326
Si-H: [SiH2]C1COCO1 + hydrogen atom ([H]) | 388
C-H: [SiH3][C]1COCO1 + hydrogen atom ([H]) | 366
C-H: [SiH3]C1[CH]OCO1 + hydrogen atom ([H]) | 394
C-H: [SiH3]C1CO[CH]O1 + hydrogen atom ([H]) | 392

**O=Cc1cnccc1C(F)(F)F**

C-C: formyl radical ([CH]=O) + FC(F)(F)c1[c]cncc1 | 403
C-C: O=Cc1[c]ccnc1 + F[C](F)F | 442
C-F: O=Cc1cnccc1[C](F)F + fluorine atom ([F]) | 494
C-H: O=[C]c1cnccc1C(F)(F)F + hydrogen atom ([H]) | 381
C-H: O=Cc1[c]nccc1C(F)(F)F + hydrogen atom ([H]) | 459
C-H: O=Cc1cn[c]cc1C(F)(F)F + hydrogen atom ([H]) | 453
C-H: O=Cc1cnc[c]c1C(F)(F)F + hydrogen atom ([H]) | 481

**CCNC(=O)OCC(C)=O**

C-C: methyl radical ([CH3]) + [CH2]NC(=O)OCC(C)=O | 354
C-N: ethyl radical ([CH2]C) + CC(=O)COC([NH])=O | 404
C-N: CC[NH] + CC(=O)CO[C]=O | 434
C-O: CCN[C]=O + CC(=O)C[O] | 414
C-O: CCNC([O])=O + [CH2]C(C)=O | 344
C-C: [CH2]OC(=O)NCC + acetyl radical (C[C]=O) | 342
C-C: CCNC(=O)OC[C]=O + methyl radical ([CH3]) | 357
C-H: [CH2]CNC(=O)OCC(C)=O + hydrogen atom ([H]) | 428
C-H: C[CH]NC(=O)OCC(C)=O + hydrogen atom ([H]) | 393
N-H: CC[N]C(=O)OCC(C)=O + hydrogen atom ([H]) | 450
C-H: CCNC(=O)O[CH]C(C)=O + hydrogen atom ([H]) | 372
C-H: [CH2]C(=O)COC(=O)NCC + hydrogen atom ([H]) | 404

**CN(C)N1CCC(N)CC1=O**

C-N: methyl radical ([CH3]) + C[N]N1CCC(N)CC1=O | 292
N-N: C[N]C + NC1CC[N]C(=O)C1 | 285
C-N: CN(C)N1CC[CH]CC1=O + amino radical ([NH2]) | 363
C-H: [CH2]N(C)N1CCC(N)CC1=O + hydrogen atom ([H]) | 398
C-H: CN(C)N1[CH]CC(N)CC1=O + hydrogen atom ([H]) | 383
C-H: CN(C)N1C[CH]C(N)CC1=O + hydrogen atom ([H]) | 421
C-H: CN(C)N1CC[C](N)CC1=O + hydrogen atom ([H]) | 383
N-H: CN(C)N1CCC([NH])CC1=O + hydrogen atom ([H]) | 423
C-H: CN(C)N1CCC(N)[CH]C1=O + hydrogen atom ([H]) | 398